# Enthalpies of isomers (calculated, isolated molecules, 298.15 K)

## C6H6N2O3 (±2 kJ/mol)

| isomer | enthalpy above the lowest of these (kJ/mol) |
| --- | --- |
| COc1cccnc1[N+](=O)[O-] | 379.0 |
| O=C(O)c1cnc(CO)cn1 | 28.3 |
| CC(=O)Oc1cnc(O)nc1 | 12.4 |
| CC(=O)Oc1ncc(O)cn1 | 34.1 |
| COC(=O)c1cnc(O)cn1 | 35.1 |
| CC(=O)Oc1cnc(O)cn1 | 21.3 |
| COc1cnc(C(=O)O)nc1 | 65.0 |
| COC(=O)c1cnc(O)nc1 | 0.0 |
| COc1cnc(C(=O)O)cn1 | 29.7 |
| O=C(O)c1cnc(CO)nc1 | 5.6 |
| O=C(O)c1ncc(CO)cn1 | 37.8 |
| COc1ncccc1[N+](=O)[O-] | 347.3 |

## C5H11BrOS2 (±0.8 kJ/mol)

| isomer | enthalpy above the lowest of these (kJ/mol) |
| --- | --- |
| CS[C@H](Br)CC[S@@](C)=O | 0.7 |
| CS[C@H](Br)CC[S@](C)=O | 0.0 |

## C9H12O3 (±0.9 kJ/mol)

| isomer | enthalpy above the lowest of these (kJ/mol) |
| --- | --- |
| C#CC[C@H](O)CC(=O)C[C@H]1CO1 | 0.5 |
| C#CC[C@H](O)CC(=O)C[C@@H]1CO1 | 0.0 |

## C12H13FO (±1 kJ/mol)

| isomer | enthalpy above the lowest of these (kJ/mol) |
| --- | --- |
| C=C(/C=C\c1ccc(OC)cc1)CF | 19.8 |
| C=C(/C=C/c1ccc(OC)cc1)CF | 0.0 |